Relaxed molecules: computed positions (Å); atoms in no particular order

| atom | x (Å) | y (Å) | z (Å) |
| --- | --- | --- | --- |
| C1 | 0.340 | -1.647 | -1.290 |
| H2 | 0.188 | -3.101 | -2.876 |
| H3 | -0.246 | 2.160 | -0.631 |
| H4 | 0.560 | -1.462 | -3.423 |
| O5 | -0.787 | 1.927 | 1.359 |
| H6 | 2.423 | 0.732 | 1.829 |
| H7 | -2.095 | 0.389 | 0.853 |
| C8 | 0.129 | 1.733 | 0.300 |
| H9 | 0.831 | 0.805 | 2.634 |
| C10 | -2.085 | 1.466 | 1.031 |
| H11 | 1.394 | -1.854 | -1.084 |
| H12 | -1.073 | -1.862 | -2.900 |
| H13 | -2.460 | 1.970 | 0.136 |
| H14 | 1.040 | 2.253 | 0.590 |
| C15 | -0.018 | -2.045 | -2.708 |
| H16 | 1.857 | -0.641 | 2.795 |
| N17 | 0.060 | -0.231 | -1.084 |
| C18 | 0.400 | 0.274 | 0.028 |
| H19 | -2.724 | 1.702 | 1.876 |
| H20 | -0.233 | -2.238 | -0.571 |
| O21 | 0.954 | -0.489 | 1.004 |
| C22 | 1.545 | 0.159 | 2.130 |

Bonds of each atom but hydrogen, with their lengths:
C1: H11 1.094, C15 1.516, N17 1.458, H20 1.093
O5: C8 1.414, C10 1.416
C8: H3 1.091, O5 1.414, H14 1.088, C18 1.509
C10: O5 1.416, H7 1.092, H13 1.093, H19 1.085
C15: C1 1.516, H2 1.089, H4 1.089, H12 1.088
N17: C1 1.458, C18 1.268
C18: C8 1.509, N17 1.268, O21 1.357
O21: C18 1.357, C22 1.427
C22: H6 1.091, H9 1.087, H16 1.086, O21 1.427

Double bond: N17=C18

SMILES: CC/N=C(/COC)OC

Atoms in the order of the SMILES: C15, C1, N17, C18, C8, O5, C10, O21, C22


| atom | x (Å) | y (Å) | z (Å) |
| --- | --- | --- | --- |
| C1 | 2.284 | 0.237 | 2.347 |
| O2 | 3.175 | 0.071 | 1.557 |
| C3 | -2.029 | -1.134 | -1.578 |
| N4 | 1.037 | -2.425 | 0.028 |
| H5 | -2.660 | -1.466 | -3.716 |
| C6 | 0.813 | -1.313 | 0.254 |
| O7 | -1.392 | 0.973 | -1.948 |
| C8 | -2.254 | -0.823 | -2.957 |
| C9 | -1.032 | 0.295 | 0.360 |
| H10 | -1.556 | -0.349 | 1.064 |
| H11 | 2.187 | 0.855 | -0.271 |
| C12 | 0.488 | 0.108 | 0.552 |
| H13 | 3.441 | 0.235 | 3.809 |
| O14 | 2.490 | 0.325 | 3.673 |
| C15 | 0.822 | 0.387 | 2.017 |
| H16 | -1.258 | 1.334 | 0.603 |
| C17 | -1.510 | -0.017 | -1.011 |
| N18 | 1.195 | 1.052 | -0.292 |
| H19 | -1.834 | 1.126 | -3.963 |
| C20 | -1.853 | 0.459 | -3.122 |
| H21 | 0.255 | -0.268 | 2.679 |
| H22 | 0.537 | 1.415 | 2.242 |
| H23 | -2.214 | -2.067 | -1.076 |
| H24 | 0.869 | 0.988 | -1.248 |

Bonds of each atom but hydrogen, with their lengths:
C1: O2 1.202, O14 1.345, C15 1.506
O2: C1 1.202
C3: C8 1.431, C17 1.356, H23 1.076
N4: C6 1.157
C6: N4 1.157, C12 1.488
O7: C17 1.368, C20 1.362
C8: C3 1.431, H5 1.074, C20 1.353
C9: H10 1.089, C12 1.543, H16 1.091, C17 1.485
C12: C6 1.488, C9 1.543, C15 1.528, N18 1.450
O14: C1 1.345, H13 0.965
C15: C1 1.506, C12 1.528, H21 1.090, H22 1.090
C17: C3 1.356, O7 1.368, C9 1.485
N18: H11 1.012, C12 1.450, H24 1.012
C20: O7 1.362, C8 1.353, H19 1.074

Double bond: C1=O2
Triple bond: N4#C6
Aromatic bonds: C3:C8, C3:C17, O7:C17, O7:C20, C8:C20

SMILES: N#C[C@](N)(CC(=O)O)Cc1ccco1

Atoms in the order of the SMILES: N4, C6, C12, N18, C15, C1, O2, O14, C9, C17, C3, C8, C20, O7


| atom | x (Å) | y (Å) | z (Å) |
| --- | --- | --- | --- |
| C1 | 1.162 | 1.972 | -2.062 |
| H2 | -0.588 | -1.950 | 3.115 |
| H3 | -0.835 | 2.423 | -1.109 |
| H4 | 1.441 | 2.868 | -2.585 |
| C5 | 1.879 | 0.825 | -1.998 |
| O6 | 1.225 | -0.107 | -1.249 |
| H7 | -1.089 | -1.285 | -0.506 |
| H8 | 2.823 | 0.521 | -2.407 |
| Cl9 | 0.180 | 0.645 | 2.354 |
| C10 | -0.999 | -1.739 | 2.130 |
| C11 | -0.149 | -0.774 | 1.328 |
| C12 | 0.062 | 0.469 | -0.830 |
| C13 | -0.816 | -0.368 | 0.021 |
| F14 | -2.256 | -1.261 | 2.280 |
| H15 | -1.731 | 0.181 | 0.236 |
| C16 | -0.027 | 1.738 | -1.295 |
| H17 | 0.810 | -1.250 | 1.139 |
| F18 | -1.094 | -2.907 | 1.438 |

Bonds of each atom but hydrogen, with their lengths:
C1: H4 1.074, C5 1.354, C16 1.434
C5: C1 1.354, O6 1.363, H8 1.073
O6: C5 1.363, C12 1.364
Cl9: C11 1.782
C10: H2 1.088, C11 1.516, F14 1.353, F18 1.361
C11: Cl9 1.782, C10 1.516, C13 1.522, H17 1.087
C12: O6 1.364, C13 1.482, C16 1.354
C13: H7 1.092, C11 1.522, C12 1.482, H15 1.089
F14: C10 1.353
C16: C1 1.434, H3 1.075, C12 1.354
F18: C10 1.361

Aromatic bonds: C1:C5, C1:C16, C5:O6, O6:C12, C12:C16

SMILES: FC(F)[C@H](Cl)Cc1ccco1

Atoms in the order of the SMILES: F14, C10, F18, C11, Cl9, C13, C12, C16, C1, C5, O6